Calculated bond lengths and angles of COc1ccccc1Cc1ccccc1 (gas phase, atoms numbered as in the SMILES, hydrogens last)

{"bond": "C1-O2", "length_angstrom": 1.414}
{"bond": "O2-C3", "length_angstrom": 1.360}
{"bond": "C3:C4", "length_angstrom": 1.390}
{"bond": "C4:C5", "length_angstrom": 1.395}
{"bond": "C5:C6", "length_angstrom": 1.385}
{"bond": "C6:C7", "length_angstrom": 1.395}
{"bond": "C7:C8", "length_angstrom": 1.387}
{"bond": "C8-C9", "length_angstrom": 1.504}
{"bond": "C9-C10", "length_angstrom": 1.513}
{"bond": "C10:C11", "length_angstrom": 1.392}
{"bond": "C11:C12", "length_angstrom": 1.391}
{"bond": "C12:C13", "length_angstrom": 1.390}
{"bond": "C13:C14", "length_angstrom": 1.391}
{"bond": "C14:C15", "length_angstrom": 1.390}
{"bond": "C8:C3", "length_angstrom": 1.404}
{"bond": "C15:C10", "length_angstrom": 1.395}
{"bond": "C1-H16", "length_angstrom": 1.091}
{"bond": "C1-H17", "length_angstrom": 1.085}
{"bond": "C1-H18", "length_angstrom": 1.091}
{"bond": "C4-H19", "length_angstrom": 1.079}
{"bond": "C5-H20", "length_angstrom": 1.081}
{"bond": "C6-H21", "length_angstrom": 1.080}
{"bond": "C7-H22", "length_angstrom": 1.083}
{"bond": "C9-H23", "length_angstrom": 1.090}
{"bond": "C9-H24", "length_angstrom": 1.092}
{"bond": "C11-H25", "length_angstrom": 1.082}
{"bond": "C12-H26", "length_angstrom": 1.081}
{"bond": "C13-H27", "length_angstrom": 1.081}
{"bond": "C14-H28", "length_angstrom": 1.081}
{"bond": "C15-H29", "length_angstrom": 1.083}

{"angle": "C1-O2-C3", "value_degrees": 117.2}
{"angle": "O2-C3-C4", "value_degrees": 124.1}
{"angle": "O2-C3-C8", "value_degrees": 115.1}
{"angle": "C4-C3-C8", "value_degrees": 120.8}
{"angle": "C3-C4-C5", "value_degrees": 119.6}
{"angle": "C4-C5-C6", "value_degrees": 120.5}
{"angle": "C5-C6-C7", "value_degrees": 119.3}
{"angle": "C6-C7-C8", "value_degrees": 121.5}
{"angle": "C7-C8-C9", "value_degrees": 122.0}
{"angle": "C7-C8-C3", "value_degrees": 118.4}
{"angle": "C9-C8-C3", "value_degrees": 119.7}
{"angle": "C8-C9-C10", "value_degrees": 113.2}
{"angle": "C9-C10-C11", "value_degrees": 120.7}
{"angle": "C9-C10-C15", "value_degrees": 120.6}